Reaction enthalpies from bond strengths, computed (isolated molecules, 298.15 K, bond dissociation enthalpies in kJ/mol, from a machine-learned potential, ±2 kJ/mol):

CCCCC(C)C1CC1 + hydrogen sulfide, S → mercaptocyclopropane, SC1CC1 + hexane, CCCCCC: ΔH 24 kJ/mol
  broken: C-C in CCCCC(C)C1CC1 406, S-H in hydrogen sulfide, S 380
  formed: C-S in mercaptocyclopropane, SC1CC1 349, C-H in hexane, CCCCCC 413

C=C=CP(C)C + water, O → C=C=CO + CPC: ΔH 82 kJ/mol
  broken: C-P in C=C=CP(C)C 272, O-H in water, O 496
  formed: C-O in C=C=CO 351, P-H in CPC 335